## Bonds broken and formed, computed (isolated molecules, 298.15 K, bond dissociation enthalpies in kJ/mol, machine-learned potential, ±3 kJ/mol)

CC#CC(=S)Cc1ccc([N+](=O)[O-])cc1 + ammonia (N) -> NC(=S)Cc1ccc([N+](=O)[O-])cc1 + propyne (C#CC); broken C-C in CC#CC(=S)Cc1ccc([N+](=O)[O-])cc1 507, N-H in ammonia (N) 449; formed C-N in NC(=S)Cc1ccc([N+](=O)[O-])cc1 416, C-H in propyne (C#CC) 558; ΔH 956 - 974 = -18 kJ/mol